Calculated enthalpies of isomers (isolated molecules, 298.15 K):

C15H21P (±0.7 kcal/mol):

isomer                              enthalpy above the lowest of these (kcal/mol)
Cc1ccc([C@@H]2C=CCC[C@H]2P(C)C)cc1  0.0
CP(C)[C@@H]1CCC=C[C@H]1Cc1ccccc1    2.0
C=C[C@H](C[C@H](C=C)P(C)C)c1ccccc1  22.0

C15H20 (±0.2 kcal/mol):

isomer                             enthalpy above the lowest of these (kcal/mol)
c1ccc(C[C@@H]2CCC[C@H]2C2CC2)cc1   0.0
c1ccc(C[C@@H]2CCC[C@@H]2C2CC2)cc1  1.6